# Computed conformers of O=C(COc1nnon1)O[C@@H]1C[C@@H]2CCC[C@@H]3SCCC[C@]231 (isolated molecules, atoms numbered as in the SMILES, hydrogens last, machine-learned potential, ±0.1 kcal/mol)

conformer: shape | ΔE (kcal/mol)
- 1: O1-C2-C3-O4 -164°; C2-C3-O4-C5 68°; C3-O4-C5-N6 -174°; O1-C2-O10-C11 9°; C2-O10-C11-C12 -83°; C12 on C13 equatorial; S18 on C17 equatorial; C21 on C22 axial; C11 on C22 equatorial; C16 on C17 axial; C11 on C22 axial; C13 on C22 equatorial | 0.00
- 2: O1-C2-C3-O4 -168°; C2-C3-O4-C5 67°; C3-O4-C5-N6 6°; O1-C2-O10-C11 8°; C2-O10-C11-C12 -79°; C12 on C13 equatorial; S18 on C17 equatorial; C21 on C22 axial; C11 on C22 equatorial; C16 on C17 axial; C11 on C22 axial; C13 on C22 equatorial | 1.03
- 3: O1-C2-C3-O4 -3°; C2-C3-O4-C5 -72°; C3-O4-C5-N6 175°; O1-C2-O10-C11 0°; C2-O10-C11-C12 -78°; C12 on C13 equatorial; S18 on C17 equatorial; C21 on C22 axial; C11 on C22 equatorial; C16 on C17 axial; C11 on C22 axial; C13 on C22 equatorial | 1.62
- 4: O1-C2-C3-O4 -3°; C2-C3-O4-C5 68°; C3-O4-C5-N6 12°; O1-C2-O10-C11 1°; C2-O10-C11-C12 -143°; C12 on C13 equatorial; S18 on C17 equatorial; C21 on C22 axial; C11 on C22 equatorial; C16 on C17 axial; C11 on C22 axial; C13 on C22 equatorial | 2.98